Calculated positions (Å) and forces (eV/Å, ±0.009), one bond to hydrogen stretched or pressed. Atoms in the order of the SMILES, hydrogens last

molecule	bond	relaxed length (Å)	length (Å)	force on H, away from its neighbour (eV/Å)	energy above the relaxed shape (eV)
N[C@@H]1C[C@@H]1/C=C/[C@@H]1CO1	C8–H20	1.083	0.952	6.655	0.382

**N[C@@H]1C[C@@H]1/C=C/[C@@H]1CO1**

atom x y z Fx Fy Fz
N1 1.845 1.133 -1.656 0.012 0.000 -0.001
C2 2.314 0.623 -0.398 0.013 0.000 -0.024
C3 2.242 -0.858 -0.210 0.007 -0.008 -0.002
C4 1.285 0.040 0.544 -0.006 0.011 0.028
C5 -0.141 0.048 0.188 -0.019 -0.005 0.010
C6 -1.122 0.179 1.084 0.008 -0.023 -0.021
C7 -2.558 0.162 0.728 -0.088 0.061 -0.028
C8 -3.219 -1.055 0.239 -3.672 5.255 0.777
O9 -2.882 0.009 -0.652 0.049 0.104 -0.017
H10 1.543 2.094 -1.569 -0.001 0.003 -0.001
H11 2.580 1.102 -2.350 -0.009 0.003 0.009
H12 3.142 1.128 0.088 -0.002 0.004 0.000
H13 1.822 -1.418 -1.032 -0.001 -0.001 -0.003
H14 3.022 -1.352 0.350 0.004 -0.004 0.002
H15 1.497 0.176 1.597 -0.002 0.000 -0.009
H16 -0.396 -0.051 -0.860 0.006 0.003 0.001
H17 -0.894 0.300 2.138 0.000 0.000 0.000
H18 -3.183 0.885 1.244 0.012 -0.008 -0.016
H19 -4.281 -1.197 0.400 -0.020 0.084 0.024
H20 -2.691 -1.841 0.139 3.711 -5.476 -0.730